Conformers (computed, isolated molecules, atoms numbered as in the SMILES, hydrogens last, ±0.1 kcal/mol)

CC(=O)c1ccc2cc(S(C)(=O)=O)oc2c1:

conformer,shape,relative energy (kcal/mol)
1,C1-C2-C4-C5 -180°; C8-C9-S10-C11 -114°,0.00
2,C1-C2-C4-C5 0°; C8-C9-S10-C11 -118°,0.03

OCC[C@@H]1[C@H]2CCC[C@@H]12:

conformer,shape,relative energy (kcal/mol)
1,H10-O1-C2-C3 51°; O1-C2-C3-C4 -63°; C2-C3-C4-C5 158°,0.00
2,H10-O1-C2-C3 -177°; O1-C2-C3-C4 64°; C2-C3-C4-C5 155°,0.69
3,H10-O1-C2-C3 -64°; O1-C2-C3-C4 -62°; C2-C3-C4-C5 -87°,0.88
4,H10-O1-C2-C3 61°; O1-C2-C3-C4 178°; C2-C3-C4-C5 -84°,0.88
5,H10-O1-C2-C3 180°; O1-C2-C3-C4 -66°; C2-C3-C4-C5 155°,1.42

OCC[C@H]1[C@H]2CCC[C@@H]12:

conformer,shape,relative energy (kcal/mol)
1,H10-O1-C2-C3 -52°; O1-C2-C3-C4 63°; C2-C3-C4-C5 -163°,0.00
2,H10-O1-C2-C3 -179°; O1-C2-C3-C4 -176°; C2-C3-C4-C5 -152°,1.08
3,H10-O1-C2-C3 177°; O1-C2-C3-C4 -64°; C2-C3-C4-C5 -157°,1.10
4,H10-O1-C2-C3 -51°; O1-C2-C3-C4 62°; C2-C3-C4-C5 -164°,1.20
5,H10-O1-C2-C3 -64°; O1-C2-C3-C4 -62°; C2-C3-C4-C5 -161°,1.26

COC(=O)N(C(=O)c1nnns1)c1ccsc1C(F)F:

conformer,shape,relative energy (kcal/mol)
1,C1-O2-C3-O4 -10°; O2-C3-N5-C6 -21°; C3-N5-C6-O7 156°; N5-C6-C8-N9 -37°; C3-N5-C13-C14 136°,0.00
2,C1-O2-C3-O4 0°; O2-C3-N5-C6 -156°; C3-N5-C6-O7 -162°; N5-C6-C8-N9 48°; C3-N5-C13-C14 45°,0.34
3,C1-O2-C3-O4 16°; O2-C3-N5-C6 32°; C3-N5-C6-O7 -159°; N5-C6-C8-N9 25°; C3-N5-C13-C14 42°,0.34
4,C1-O2-C3-O4 -6°; O2-C3-N5-C6 168°; C3-N5-C6-O7 158°; N5-C6-C8-N9 -55°; C3-N5-C13-C14 127°,0.56